# Bonds broken and formed, computed (isolated molecules, 298.15 K, bond dissociation enthalpies in kJ/mol, ±2 kJ/mol)

CN(CS)C(=O)C[N+](=O)[O-] + F (hydrogen fluoride) → FCS + CNC(=O)C[N+](=O)[O-]: ΔH 25.9 kJ/mol
  broken: C-N in CN(CS)C(=O)C[N+](=O)[O-] 357.8, F-H in F (hydrogen fluoride) 570.3
  formed: C-F in FCS 441.7, N-H in CNC(=O)C[N+](=O)[O-] 460.5

NC(=S)CC(=O)O + ClCl (chlorine) → O=C(O)CC(=S)Cl + NCl: ΔH 80.3 kJ/mol
  broken: C-N in NC(=S)CC(=O)O 427.8, Cl-Cl in ClCl (chlorine) 242.0
  formed: C-Cl in O=C(O)CC(=S)Cl 333.1, N-Cl in NCl 256.4

COC(=O)c1cccc(OCC(F)(F)F)c1 + C (methane) → COC(C)=O (methyl acetate) + FC(F)(F)COc1ccccc1: ΔH 23.3 kJ/mol
  broken: C-C in COC(=O)c1cccc(OCC(F)(F)F)c1 452.3, C-H in C (methane) 438.0
  formed: C-C in COC(C)=O (methyl acetate) 395.3, C-H in FC(F)(F)COc1ccccc1 471.7

C=CC(CCC(F)(F)F)CC(C)=O + Br (hydrogen bromide) → C=CC(Br)CC(C)=O + CCC(F)(F)F: ΔH 9.5 kJ/mol
  broken: C-C in C=CC(CCC(F)(F)F)CC(C)=O 312.3, Br-H in Br (hydrogen bromide) 364.7
  formed: C-Br in C=CC(Br)CC(C)=O 237.2, C-H in CCC(F)(F)F 430.3

CCCC(=O)NO + F (hydrogen fluoride) → CF (fluoromethane) + CCC(=O)NO: ΔH 60.6 kJ/mol
  broken: C-C in CCCC(=O)NO 377.4, F-H in F (hydrogen fluoride) 570.3
  formed: C-F in CF (fluoromethane) 461.5, C-H in CCC(=O)NO 425.6

CCc1cccc(NCC(C)=O)c1 + F (hydrogen fluoride) → CC(=O)CNc1cccc(F)c1 + CC (ethane): ΔH 42.9 kJ/mol
  broken: C-C in CCc1cccc(NCC(C)=O)c1 426.0, F-H in F (hydrogen fluoride) 570.3
  formed: C-F in CC(=O)CNc1cccc(F)c1 530.6, C-H in CC (ethane) 422.8

C[N+]([O-])=Cc1ccncc1 + N (ammonia) → C[N+]([O-])=CN + c1ccncc1 (pyridine): ΔH 21.7 kJ/mol
  broken: C-C in C[N+]([O-])=Cc1ccncc1 511.4, N-H in N (ammonia) 448.6
  formed: C-N in C[N+]([O-])=CN 470.1, C-H in c1ccncc1 (pyridine) 468.2